Heats of reaction, computed (isolated molecules, 298.15 K, ±0.5 to 1 kcal/mol)

reaction,reaction enthalpy (kcal/mol)
COC(O)CP(C)C + methane (C) = COC(C)O + CP(C)C,2.8
COC(O)CP(C)C + chlorine (ClCl) = COC(O)(Cl)CP(C)C + hydrogen chloride (Cl),-34.0
COC(O)CP(C)C = COC(=O)CP(C)C + hydrogen ([H][H]),1.5
COC(O)CP(C)C + methane (C) = CCP(C)C + COCO,9.9
COC(O)CS(C)(=O)=O + methane (C) = CCS(C)(=O)=O + COCO,9.7
COC(O)CS(C)(=O)=O + methane (C) = COC(C)O + dimethyl sulfone (CS(C)(=O)=O),4.6
COC(O)CS(C)(=O)=O + chlorine (ClCl) = COC(O)(Cl)CS(C)(=O)=O + hydrogen chloride (Cl),-32.3
COC(O)CS(C)(=O)=O = COC(=O)CS(C)(=O)=O + hydrogen ([H][H]),6.4
COC(O)CSC + methane (C) = CCSC + COCO,10.2
COC(O)CSC + chlorine (ClCl) = COC(O)CSCCl + hydrogen chloride (Cl),-26.1
COC(O)CSC + chlorine (ClCl) = COC(O)(Cl)CSC + hydrogen chloride (Cl),-33.3
COC(O)CSC + methane (C) = COC(C)O + dimethyl sulfide (CSC),4.8
COC(O)Cc1ccc(C(F)(F)F)cc1 + methane (C) = CCc1ccc(C(F)(F)F)cc1 + COCO,8.8
COC(O)Cc1ccc(C(F)(F)F)cc1 + nitric acid (O[N+](=O)[O-]) = COC(O)Cc1ccc(C(F)(F)F)c([N+](=O)[O-])c1 + water (O),-22.1
COC(O)Cc1ccc(C(F)(F)F)cc1 + chlorine (ClCl) = COC(O)C(Cl)c1ccc(C(F)(F)F)cc1 + hydrogen chloride (Cl),-27.6
COC(O)Cc1ccc(C(F)(F)F)cc1 = COC(=O)Cc1ccc(C(F)(F)F)cc1 + hydrogen ([H][H]),3.5
COC(O)Cc1ccc(Cl)cc1 + methane (C) = COC(C)O + Cc1ccc(Cl)cc1,3.3
COC(O)Cc1ccc(Cl)cc1 + nitric acid (O[N+](=O)[O-]) = COC(O)Cc1ccc(Cl)c([N+](=O)[O-])c1 + water (O),-23.4
COC(O)Cc1ccc(Cl)cc1 + chlorine (ClCl) = OC(Cc1ccc(Cl)cc1)OCCl + hydrogen chloride (Cl),-32.1
COC(O)Cc1ccc(Cl)cc1 + chlorine (ClCl) = COC(O)Cc1ccc(Cl)c(Cl)c1 + hydrogen chloride (Cl),-27.3
COC(O)Cc1ccco1 + methane (C) = 2-ethylfuran (CCc1ccco1) + COCO,8.4
COC(O)Cc1ccco1 = COC(=O)Cc1ccco1 + hydrogen ([H][H]),3.9
COC(O)Cc1ccco1 + nitric acid (O[N+](=O)[O-]) = COC(O)Cc1occc1[N+](=O)[O-] + water (O),-29.5
COC(O)Cc1ccco1 + nitric acid (O[N+](=O)[O-]) = COC(O)Cc1ccc([N+](=O)[O-])o1 + water (O),-26.3
COCC(O)(CC(C)C)OC + chlorine (ClCl) = COCC(O)(CC(C)(C)Cl)OC + hydrogen chloride (Cl),-33.3
COCC(O)(CC(C)C)OC + methane (C) = propane (CCC) + CCC(O)(COC)OC,3.4
COCC(O)(CC(C)C)OC = COC=C(CC(C)C)OC + water (O),14.2
COCC(O)(CC(C)C)OC = COCC(=CC(C)C)OC + water (O),16.9
COCC(O)(Cc1ccc(C(F)(F)F)cc1)OC = COC=C(Cc1ccc(C(F)(F)F)cc1)OC + water (O),16.5
COCC(O)(Cc1ccc(C(F)(F)F)cc1)OC = COCC(=Cc1ccc(C(F)(F)F)cc1)OC + water (O),14.9
COCC(O)(Cc1ccc(C(F)(F)F)cc1)OC + methane (C) = COCC(C)(O)OC + Cc1ccc(C(F)(F)F)cc1,2.4
COCC(O)(Cc1ccc(C(F)(F)F)cc1)OC + chlorine (ClCl) = COC(Cl)C(O)(Cc1ccc(C(F)(F)F)cc1)OC + hydrogen chloride (Cl),-33.4
COCC(O)(OC)OC + chlorine (ClCl) = COCC(O)(OC)OCCl + hydrogen chloride (Cl),-30.7
COCC(O)(OC)OC + methane (C) = dimethyl ether (COC) + COC(C)(O)OC,3.8
COCC(O)(OC)OC + chlorine (ClCl) = COC(Cl)C(O)(OC)OC + hydrogen chloride (Cl),-31.2
COCC(O)(OC)OC + methane (C) = CCOC + COC(O)OC,5.8
COCC(O)OC = COCC(=O)OC + hydrogen ([H][H]),4.1
COCC(O)OC + methane (C) = dimethyl ether (COC) + COC(C)O,4.6
COCC(O)OC + chlorine (ClCl) = COC(O)COCCl + hydrogen chloride (Cl),-31.7
COCC(O)OC + methane (C) = CCOC + COCO,7.2
COCCC(O)(CC(C)=O)OC + methylamine (CN) = CN=C(C)CC(O)(CCOC)OC + water (O),0.0
COCCC(O)(CC(C)=O)OC = COCCC(=CC(C)=O)OC + water (O),15.5
COCCC(O)(CC(C)=O)OC + methanol (CO) = COCCC(O)(CC(C)(O)OC)OC,-6.5
COCCC(O)(CC(C)=O)OC + methane (C) = CCCOC + COC(O)CC(C)=O,6.4
COCCC(O)(OC)N(C)C + chlorine (ClCl) = COC(Cl)CC(O)(OC)N(C)C + hydrogen chloride (Cl),-32.4
COCCC(O)(OC)N(C)C + methane (C) = CCC(O)(OC)N(C)C + dimethyl ether (COC),8.6
COCCC(O)(OC)N(C)C + chlorine (ClCl) = COCC(Cl)C(O)(OC)N(C)C + hydrogen chloride (Cl),-26.9
COCCC(O)(OC)N(C)C = COCC=C(OC)N(C)C + water (O),19.3